Reaction enthalpies from bond strengths, calculated (gas phase, 298.15 K, bond dissociation enthalpies in kJ/mol, ±2 kJ/mol)

CCC(C)c1ccccc1 + Cl (hydrogen chloride) → CC(Cl)c1ccccc1 + CC (ethane); broken C-C in CCC(C)c1ccccc1 318, Cl-H in Cl (hydrogen chloride) 431; formed C-Cl in CC(Cl)c1ccccc1 303, C-H in CC (ethane) 423; ΔH 749 - 726 = 23 kJ/mol